Enthalpies of isomers of C7H14N2O4S, calculated (gas phase, 298.15 K, machine-learned potential, ±1 kJ/mol):

isomer	ΔH relative to the lowest isomer listed (kJ/mol)
CCOC(=O)N[C@@]1(S(N)(=O)=O)C[C@@H]1C	4.3
CCOC(=O)N[C@@]1(S(N)(=O)=O)C[C@H]1C	0.0